Tautomers, calculated (gas phase, 298.15 K, ±0.016 to 0.04 eV)

tautomer A: tautomer B, ΔH (A to B) (eV), ΔG (A to B) (eV)
CC(C=O)CCC(C)(C)C: CC(=CO)CCC(C)(C)C, 0.323, 0.326
O=CCS(=O)(=O)NCO: O=S(=O)(C=CO)NCO, 0.073, 0.089
O=C(Nc1ccc2ccccc2c1)C1CCCCNC1: OC(=Nc1ccc2ccccc2c1)C1CCCCNC1, 0.500, 0.499
O=C(Nc1ccc2ccccc2c1)C1CCCCNC1: OC(Nc1ccc2ccccc2c1)=C1CCCCNC1, 0.953, 0.937
CC(=O)CNC(=O)OCS(C)(=O)=O: CC(O)=CNC(=O)OCS(C)(=O)=O, 0.380, 0.422
CC(=O)CNC(=O)OCS(C)(=O)=O: CC(O)=CN=C(O)OCS(C)(=O)=O, 1.060, 1.105
CC(=O)CNC(=O)OCS(C)(=O)=O: CC(=O)CN=C(O)OCS(C)(=O)=O, 0.844, 0.880
CC(=O)CNC(=O)OCS(C)(=O)=O: C=C(O)CN=C(O)OCS(C)(=O)=O, 1.312, 1.379
CC(CC=O)c1ccc(Cl)cc1: CC(C=CO)c1ccc(Cl)cc1, 0.383, 0.385
C#CCC(=O)CC#N: C#CCC(O)=CC#N, 0.097, 0.120
C#CCC(=O)CC#N: C#CC=C(O)CC#N, 0.078, 0.099
CSCC(C=O)C1CO1: CSCC(=CO)C1CO1, 0.187, 0.227